A distorted molecule: calculated positions (bohr) and forces (hartree/bohr, ±0.00018); atoms in the order of the SMILES, hydrogens last

O=C[C@@H](CCl)C(F)F

Energy above the relaxed shape: 0.0083 hartree

atom x y z Fx Fy Fz
O1 2.105 -1.819 -3.477 -0.0084 -0.0213 -0.0913
C2 2.265 -1.352 -1.356 0.0038 0.0307 0.0912
C3 0.526 0.544 0.039 0.0097 0.0000 -0.0411
C4 -1.712 1.181 -1.706 0.0149 0.0037 0.0127
Cl5 -3.486 3.661 -0.307 -0.0046 0.0054 -0.0010
C6 -0.211 -0.531 2.487 -0.0243 0.0198 0.0267
F7 -1.392 -2.772 2.190 0.0043 -0.0119 -0.0026
F8 1.864 -0.843 3.954 0.0009 -0.0059 0.0018
H9 3.744 -2.122 -0.138 0.0059 -0.0060 0.0033
H10 1.693 2.246 0.347 -0.0062 -0.0051 0.0020
H11 -2.972 -0.411 -1.905 -0.0002 -0.0030 -0.0038
H12 -0.979 1.828 -3.520 -0.0052 -0.0028 0.0029
H13 -1.579 0.683 3.490 0.0095 -0.0034 -0.0008